Distorted molecules, calculated positions (Å) and forces (eV/Å, ±0.009). Atoms in the order of the SMILES, hydrogens last

C=CCOC(=O)OCC(F)(F)F

Energy above the relaxed shape: 0.40 eV

atom x y z Fx Fy Fz
C1 -1.79 -2.82 -0.98 4.82 -2.07 0.11
C2 -0.70 -2.81 -0.13 -1.73 -0.14 -2.48
C3 -0.71 -1.98 1.11 -0.14 -1.39 0.54
O4 0.27 -0.97 1.05 0.91 1.01 0.32
C5 -0.12 0.16 0.52 -0.92 1.32 -2.39
O6 -1.23 0.43 0.07 1.62 -0.40 1.27
O7 0.96 1.00 0.38 -0.91 -0.85 0.90
C8 0.60 2.26 -0.17 0.34 -0.47 0.00
C9 1.89 3.04 -0.25 -0.38 1.01 -0.26
F10 2.42 3.27 0.94 0.24 -0.19 0.41
F11 1.65 4.24 -0.80 -0.25 -0.04 0.04
F12 2.80 2.47 -1.01 0.28 -0.53 -0.06
H13 -1.72 -3.38 -1.93 -0.11 0.35 0.78
H14 -2.65 -2.31 -0.79 -2.38 1.52 0.70
H15 0.24 -3.34 -0.42 -0.78 0.42 0.36
H16 -1.70 -1.56 1.26 -0.02 0.01 0.21
H17 -0.38 -2.60 1.95 -0.42 0.28 -0.07
H18 0.23 2.12 -1.17 -0.27 0.13 -0.43
H19 -0.13 2.79 0.44 0.10 0.02 0.05

C/N=C(/CCO)C[C@H]1CO1

Energy above the relaxed shape: 0.26 eV

atom x y z Fx Fy Fz
C1 2.13 1.06 -0.86 0.01 -0.02 -0.02
N2 1.01 0.20 -1.25 0.03 0.03 0.01
C3 -0.03 0.18 -0.52 -0.01 -0.04 -0.05
C4 -1.18 -0.71 -0.91 -0.05 0.01 0.02
C5 -0.86 -1.70 -2.02 0.00 -0.01 0.00
O6 -0.53 -1.05 -3.24 -0.01 0.00 -0.01
C7 -0.23 0.98 0.75 -0.18 -0.27 0.09
C8 0.14 0.17 1.96 -1.28 -1.09 0.69
C9 -0.59 0.30 3.22 -0.40 -1.26 -0.79
O10 -0.90 -0.92 2.41 1.95 2.82 -0.01
H11 1.87 2.12 -1.00 0.00 0.02 -0.01
H12 2.98 0.84 -1.50 0.00 0.00 0.00
H13 2.44 0.92 0.17 0.01 0.00 0.02
H14 -2.02 -0.07 -1.22 0.02 -0.01 0.00
H15 -1.52 -1.25 -0.02 0.01 0.01 0.00
H16 -0.04 -2.35 -1.70 0.00 0.01 0.00
H17 -1.73 -2.32 -2.22 0.01 0.00 0.01
H18 0.25 -0.53 -3.02 0.01 0.00 0.00
H19 -1.29 1.25 0.83 0.00 0.01 -0.01
H20 0.36 1.89 0.73 0.03 -0.01 0.05
H21 1.17 -0.18 2.00 -0.18 -0.22 0.01
H22 -1.41 1.00 3.27 0.04 -0.01 0.01
H23 -0.09 0.08 4.16 0.01 0.03 -0.02